## Bond strengths (calculated, isolated molecules, 298.15 K, ±2 kJ/mol)

### C#Cc1nncc(NC(C)=O)n1

bond	radicals formed	bond dissociation enthalpy (kJ/mol)
C-C	C#Cc1nncc(N[C]=O)n1 + methyl radical, [CH3]	378
C-N	C#Cc1nncc([NH])n1 + acetyl radical, C[C]=O	381
C-H	C#Cc1nncc(NC([CH2])=O)n1 + hydrogen atom, [H]	410
N-H	C#Cc1nncc([N]C(C)=O)n1 + hydrogen atom, [H]	458
C-N	C#Cc1n[c]cnn1 + CC([NH])=O	461
C-H	C#Cc1nn[c]c(NC(C)=O)n1 + hydrogen atom, [H]	461
C-C	[C]#C + CC(=O)Nc1cnn[c]n1	560
C-H	[C]#Cc1nncc(NC(C)=O)n1 + hydrogen atom, [H]	561

### C#Cc1nncc(OCC)c1O

bond	radicals formed	bond dissociation enthalpy (kJ/mol)
C-O	C#Cc1nncc([O])c1O + ethyl radical, [CH2]C	281
O-H	C#Cc1nncc(OCC)c1[O] + hydrogen atom, [H]	378
C-C	C#Cc1nncc(O[CH2])c1O + methyl radical, [CH3]	378
C-H	C#Cc1nncc(O[CH]C)c1O + hydrogen atom, [H]	406
C-O	C#Cc1nnc[c]c1O + CC[O]	424
C-H	C#Cc1nncc(OC[CH2])c1O + hydrogen atom, [H]	431
C-H	C#Cc1nn[c]c(OCC)c1O + hydrogen atom, [H]	451
C-O	C#Cc1[c]c(OCC)cnn1 + hydroxyl radical, [OH]	464
C-H	[C]#Cc1nncc(OCC)c1O + hydrogen atom, [H]	549
C-C	[C]#C + CCOc1cnn[c]c1O	563

### C#Cc1nncnc1OCCS(C)(=O)=O

bond	radicals formed	bond dissociation enthalpy (kJ/mol)
C-S	C#Cc1nncnc1OC[CH2] + C[S](=O)=O	304
C-S	C#Cc1nncnc1OCC[S](=O)=O + methyl radical, [CH3]	306
C-O	C#Cc1nncnc1[O] + [CH2]CS(C)(=O)=O	323
C-C	C#Cc1nncnc1O[CH2] + [CH2]S(C)(=O)=O	388
C-H	C#Cc1nncnc1O[CH]CS(C)(=O)=O + hydrogen atom, [H]	408
C-H	C#Cc1nncnc1OC[CH]S(C)(=O)=O + hydrogen atom, [H]	430
C-H	C#Cc1nncnc1OCCS([CH2])(=O)=O + hydrogen atom, [H]	437
C-O	C#Cc1[c]ncnn1 + CS(=O)(=O)CC[O]	440
C-H	C#Cc1nn[c]nc1OCCS(C)(=O)=O + hydrogen atom, [H]	464
C-C	[C]#C + CS(=O)(=O)CCOc1[c]nncn1	561
C-H	[C]#Cc1nncnc1OCCS(C)(=O)=O + hydrogen atom, [H]	561

### C#Cc1nnco1

bond	radicals formed	bond dissociation enthalpy (kJ/mol)
C-H	C#Cc1nn[c]o1 + hydrogen atom, [H]	506
C-H	[C]#Cc1nnco1 + hydrogen atom, [H]	564
C-C	[C]#C + [c]1nnco1	606